Calculated positions (Å), relaxed molecules. Atoms in no particular order

24
C10H12O2
C 1.27 0.14 -1.68
C -0.18 1.58 1.53
H 0.97 0.48 -2.67
H -2.07 2.04 3.32
C 0.73 1.17 0.56
H 2.26 0.52 -1.46
H -2.96 2.90 2.06
O 0.59 -2.05 -2.41
C 2.17 -3.29 -0.73
H 1.79 1.28 0.74
O 2.17 -1.86 -0.83
C -1.99 0.88 0.12
C -2.54 1.93 2.35
H -3.37 1.23 2.45
C -1.08 0.47 -0.84
H 2.43 -3.73 -1.69
C -1.55 1.45 1.32
H 2.92 -3.53 0.01
C 1.29 -1.37 -1.71
H -1.44 0.02 -1.76
H -3.05 0.76 -0.05
H 1.19 -3.65 -0.43
C 0.29 0.61 -0.64
H 0.18 2.02 2.45

Bonds of each atom but hydrogen, with their lengths:
C1: H3 1.09, H6 1.08, C19 1.51, C23 1.50
C2: C5 1.39, C17 1.39, H24 1.08
C5: C2 1.39, H10 1.08, C23 1.40
O8: C19 1.20
C9: O11 1.43, H16 1.09, H18 1.08, H22 1.09
O11: C9 1.43, C19 1.34
C12: C15 1.38, C17 1.40, H21 1.08
C13: H4 1.08, H7 1.10, H14 1.09, C17 1.51
C15: C12 1.38, H20 1.09, C23 1.39
C17: C2 1.39, C12 1.40, C13 1.51
C19: C1 1.51, O8 1.20, O11 1.34
C23: C1 1.50, C5 1.40, C15 1.39

Double bond: O8=C19
Aromatic bonds: C2:C5, C2:C17, C5:C23, C12:C15, C12:C17, C15:C23

SMILES: COC(=O)Cc1ccc(C)cc1

Atoms in the order of the SMILES: C9, O11, C19, O8, C1, C23, C5, C2, C17, C13, C12, C15

17
C5H10BrN
C 0.87 1.05 -0.02
C -0.43 -0.95 -0.77
H 0.15 2.91 -0.50
C -0.02 -2.09 -1.34
H -0.54 -2.52 -2.18
N -0.16 1.95 -0.55
C 0.26 -0.30 0.39
C -0.75 -0.14 1.52
H 1.68 0.86 -0.73
H 1.07 -0.94 0.73
H 1.31 1.52 0.86
H -1.49 0.62 1.28
H -1.23 -1.08 1.76
Br 0.09 0.45 3.18
H -1.32 -0.46 -1.15
H 0.86 -2.61 -0.98
H -0.34 1.75 -1.52

Bonds of each atom but hydrogen, with their lengths:
C1: N6 1.47, C7 1.54, H9 1.09, H11 1.09
C2: C4 1.34, C7 1.50, H15 1.08
C4: C2 1.34, H5 1.08, H16 1.08
N6: C1 1.47, H3 1.01, H17 1.01
C7: C1 1.54, C2 1.50, C8 1.52, H10 1.09
C8: C7 1.52, H12 1.09, H13 1.08, Br14 1.95
Br14: C8 1.95

Double bond: C2=C4

SMILES: C=C[C@@H](CN)CBr

Atoms in the order of the SMILES: C4, C2, C7, C1, N6, C8, Br14

28
C13H13NO
C -2.36 4.38 -0.68
C -0.59 0.60 0.43
H -2.27 -0.28 -0.58
H 1.06 -1.58 2.29
C -0.55 3.01 0.42
C 1.40 -1.06 0.35
H 3.18 -2.40 -1.64
C -1.74 3.06 -0.31
C 0.02 1.80 0.79
C 1.56 -4.61 0.15
H -3.26 1.87 -1.23
C 2.57 -2.96 -0.95
C 1.74 -2.43 -0.02
H 1.96 -0.30 -0.18
N 1.10 -0.72 1.75
H 1.16 -5.50 0.60
C -1.78 0.64 -0.30
H -1.60 5.15 -0.78
C 0.01 -0.71 0.78
H -0.06 3.93 0.71
H -2.90 4.30 -1.62
H 0.93 1.76 1.37
C -2.34 1.86 -0.66
O 1.11 -3.43 0.67
H 2.96 -5.13 -1.43
C 2.45 -4.38 -0.84
H -3.07 4.70 0.08
H -0.68 -1.55 0.80

Bonds of each atom but hydrogen, with their lengths:
C1: C8 1.50, H18 1.09, H21 1.09, H27 1.09
C2: C9 1.39, C17 1.40, C19 1.48
C5: C8 1.40, C9 1.39, H20 1.08
C6: C13 1.46, H14 1.08, N15 1.47, C19 1.50
C8: C1 1.50, C5 1.40, C23 1.39
C9: C2 1.39, C5 1.39, H22 1.08
C10: H16 1.07, O24 1.37, C26 1.35
C12: H7 1.08, C13 1.35, C26 1.43
C13: C6 1.46, C12 1.35, O24 1.37
N15: H4 1.02, C6 1.47, C19 1.46
C17: C2 1.40, H3 1.08, C23 1.39
C19: C2 1.48, C6 1.50, N15 1.46, H28 1.09
C23: C8 1.39, H11 1.08, C17 1.39
O24: C10 1.37, C13 1.37
C26: C10 1.35, C12 1.43, H25 1.08

Aromatic bonds: C2:C9, C2:C17, C5:C8, C5:C9, C8:C23, C10:O24, C10:C26, C12:C13, C12:C26, C13:O24, C17:C23

SMILES: Cc1ccc([C@@H]2N[C@H]2c2ccco2)cc1

Atoms in the order of the SMILES: C1, C8, C5, C9, C2, C19, N15, C6, C13, C12, C26, C10, O24, C17, C23

14
C3H2F3NO5
N -1.00 -2.88 -0.49
O -1.22 0.10 -0.68
C 0.82 0.82 0.44
C -0.36 -0.06 0.12
F 0.61 2.25 -1.43
H 0.97 0.88 1.51
O -1.88 -3.65 -0.67
O 0.02 -2.65 -1.04
F -0.44 2.81 0.37
O -0.25 -1.17 0.95
H 1.71 0.38 0.00
F 1.70 2.97 0.28
C 0.66 2.23 -0.10
O -1.32 -2.05 0.72

Bonds of each atom but hydrogen, with their lengths:
N1: O7 1.18, O8 1.18, O14 1.50
O2: C4 1.19
C3: C4 1.51, H6 1.08, H11 1.09, C13 1.52
C4: O2 1.19, C3 1.51, O10 1.39
F5: C13 1.33
O7: N1 1.18
O8: N1 1.18
F9: C13 1.33
O10: C4 1.39, O14 1.40
F12: C13 1.33
C13: C3 1.52, F5 1.33, F9 1.33, F12 1.33
O14: N1 1.50, O10 1.40

Double bonds: N1=O8, O2=C4

SMILES: O=C(CC(F)(F)F)OO[N+](=O)[O-]

Atoms in the order of the SMILES: O2, C4, C3, C13, F9, F5, F12, O10, O14, N1, O8, O7

23
C7H12F2O2
H -1.18 1.31 -0.33
H 1.93 -1.26 1.89
H 0.75 2.27 -1.55
O -1.21 -0.98 1.23
H 0.80 0.85 -2.58
C 0.92 -1.09 2.28
F 1.26 -2.54 4.08
H 1.18 0.90 0.45
H -1.57 2.78 -2.38
C 0.47 -2.33 3.00
H -1.50 1.36 -3.41
C -0.90 2.13 -2.93
C 0.13 1.50 -2.01
H 1.22 -0.56 -0.52
C -0.03 -0.69 1.17
C 0.55 0.11 0.03
F 0.60 -3.40 2.19
H -0.41 2.72 -3.71
C -0.50 0.67 -0.91
H -1.69 -0.83 -0.82
H 0.98 -0.26 2.99
H -0.57 -2.29 3.34
O -1.23 -0.37 -1.53

Bonds of each atom but hydrogen, with their lengths:
O4: C15 1.22
C6: H2 1.10, C10 1.50, C15 1.51, H21 1.09
F7: C10 1.35
C10: C6 1.50, F7 1.35, F17 1.35, H22 1.09
C12: H9 1.08, H11 1.09, C13 1.52, H18 1.09
C13: H3 1.09, H5 1.09, C12 1.52, C19 1.52
C15: O4 1.22, C6 1.51, C16 1.51
C16: H8 1.09, H14 1.10, C15 1.51, C19 1.52
F17: C10 1.35
C19: H1 1.10, C13 1.52, C16 1.52, O23 1.41
O23: C19 1.41, H20 0.96

Double bond: O4=C15

SMILES: CC[C@@H](O)CC(=O)CC(F)F

Atoms in the order of the SMILES: C12, C13, C19, O23, C16, C15, O4, C6, C10, F7, F17

23
C5H13NO3S
H -1.42 0.53 -2.68
H 1.99 -1.22 1.24
H 2.85 -0.38 -1.35
S 0.00 1.19 1.41
C -0.36 0.17 -0.12
O 1.06 0.43 2.16
H 0.92 1.30 -1.42
C 0.83 0.26 -1.08
N 2.03 -1.46 0.25
H -2.11 -0.83 -1.74
H -2.35 1.30 1.71
C -1.54 0.82 2.24
H -1.43 1.22 3.25
H -3.02 0.69 -1.93
H 2.81 -2.08 0.10
H 0.57 -0.35 -1.94
C -2.03 0.26 -1.81
C 2.17 -0.21 -0.51
H 0.22 -1.61 0.22
H -1.66 -0.26 2.27
O -1.50 0.81 -0.61
O -0.65 -1.13 0.21
H 2.61 0.57 0.11

Bonds of each atom but hydrogen, with their lengths:
S4: C5 1.87, O6 1.50, C12 1.79
C5: S4 1.87, C8 1.53, O21 1.40, O22 1.37
O6: S4 1.50
C8: C5 1.53, H7 1.10, H16 1.09, C18 1.53
N9: H2 1.02, H15 1.01, C18 1.47
C12: S4 1.79, H11 1.08, H13 1.09, H20 1.09
C17: H1 1.10, H10 1.10, H14 1.09, O21 1.42
C18: H3 1.09, C8 1.53, N9 1.47, H23 1.09
O21: C5 1.40, C17 1.42
O22: C5 1.37, H19 0.99

Double bond: S4=O6

SMILES: CO[C@@](O)(CCN)[S@@](C)=O

Atoms in the order of the SMILES: C17, O21, C5, O22, C8, C18, N9, S4, C12, O6